Vibrations of C#CC[C@@](O)(C#N)[C@@H]1CO1, C7H7NO2 (calculated, gas phase, harmonic)

Harmonic vibrations (cm^-1): 67, 84, 110, 147, 189, 249, 296, 336, 348, 420, 463, 492, 503, 577, 656, 661, 675, 732, 834, 880, 935, 976, 998, 1078, 1102, 1143, 1166, 1174, 1190, 1249, 1282, 1339, 1398, 1450, 1477, 1530, 2182, 2298, 3058, 3114, 3134, 3173, 3237, 3462, 3722
Zero-point energy: 79.5 kcal/mol
Entropy at 298.15 K (vibrations below 60 cm^-1 counted as 60): 409.7 J/(mol K)
Rotational constants (GHz): 1.776, 1.138, 0.941